Tautomers, computed (gas phase, 298.15 K, ±0.4 to 1 kcal/mol):

tautomer A	tautomer B	ΔH (A to B) (kcal/mol)	ΔG (A to B) (kcal/mol)	B at equilibrium (%)
CN(c1ccccc1)C(C=O)NCC1CCc2nc[nH]c21	CN(c1ccccc1)C(C=O)NCC1CCc2[nH]cnc21	-1.7	-1.5	93
CN(C(=CO)NCC1CCc2nc[nH]c21)c1ccccc1	CN(c1ccccc1)C(C=O)NCC1CCc2[nH]cnc21	-4.1	-4.0	>99
CN(C(=CO)NCC1CCc2[nH]cnc21)c1ccccc1	CN(c1ccccc1)C(C=O)NCC1CCc2[nH]cnc21	-3.1	-3.2	>99
OC(O)=C1CCCC(CNCOc2ccc(OC(F)(F)F)s2)C1	O=C(O)C1CCCC(CNCOc2ccc(OC(F)(F)F)s2)C1	-27.6	-26.8	>99
CSNC(O)=NS(C)=O	CSNC(=O)NS(C)=O	-5.1	-5.2	>99
CSN=C(O)NS(C)=O	CSNC(=O)NS(C)=O	-14.5	-14.2	>99
NC(=O)c1ccc2c(c1)=NC(=C(N)O)N=2	NC(=O)c1ccc2nc(C(N)=O)[nH]c2c1	-23.2	-23.6	>99
N=C(O)c1ccc2[nH]c(C(=N)O)nc2c1	NC(=O)c1ccc2nc(C(N)=O)[nH]c2c1	-23.8	-24.6	>99
N=C(O)c1ccc2c(c1)=NC(=C(N)O)N=2	NC(=O)c1ccc2nc(C(N)=O)[nH]c2c1	-34.5	-35.2	>99
N=C(O)c1ccc2nc(C(N)=O)[nH]c2c1	NC(=O)c1ccc2nc(C(N)=O)[nH]c2c1	-11.4	-11.6	>99
CN(C)C=C(O)N(C)C=[N+]([O-])O	CN(C)CC(=O)N(C)C[N+](=O)[O-]	-32.2	-32.0	>99
CN(C)C=C(O)N(C)C[N+](=O)[O-]	CN(C)CC(=O)N(C)C[N+](=O)[O-]	-17.9	-18.0	>99
CN(C)CC(=O)N(C)C=[N+]([O-])O	CN(C)CC(=O)N(C)C[N+](=O)[O-]	-14.4	-13.7	>99
CC(=O)N1CCN(N=C(C)O)CC1	CC(=O)NN1CCN(C(C)=O)CC1	-4.0	-4.7	>99
C=C(O)NN1CCN(C(=C)O)CC1	CC(=O)NN1CCN(C(C)=O)CC1	-51.5	-52.4	>99
C=C(O)NN1CCN(C(C)=O)CC1	CC(=O)NN1CCN(C(C)=O)CC1	-21.3	-22.1	>99
C=C(O)N1CCN(NC(C)=O)CC1	CC(=O)NN1CCN(C(C)=O)CC1	-24.2	-24.6	>99
N#Cc1cccc(C(O)=NCC(F)(F)F)c1	N#Cc1cccc(C(=O)NCC(F)(F)F)c1	-13.3	-13.3	>99
C=C(O)c1ccccc1C(=O)OC	COC(=O)c1ccccc1C(C)=O	-10.1	-11.1	>99
CC(O)=C1CN(S)CCO1	CC(=O)C1CN(S)CCO1	-8.4	-8.5	>99
C=C(O)C1CN(S)CCO1	CC(=O)C1CN(S)CCO1	-10.6	-11.0	>99
NCC1CC(=C(O)O)C(=O)O1	NCC1CC(C(=O)O)C(=O)O1	-10.2	-10.4	>99
NCC1CC(C(=O)O)=C(O)O1	NCC1CC(C(=O)O)C(=O)O1	-10.0	-10.1	>99
CC(C)(C)CNC=C=[N+]([O-])O	CC(C)(C)CN=CC[N+](=O)[O-]	-37.7	-37.6	>99
CC(C)(C)CN=CC=[N+]([O-])O	CC(C)(C)CN=CC[N+](=O)[O-]	-3.2	-4.3	>99
CC(C)(C)CNC=C[N+](=O)[O-]	CC(C)(C)CN=CC[N+](=O)[O-]	6.4	5.7	<1
CC(O)=NCc1cccc(C2CO2)c1	CC(=O)NCc1cccc(C2CO2)c1	-13.9	-14.0	>99
C=C(O)NCc1cccc(C2CO2)c1	CC(=O)NCc1cccc(C2CO2)c1	-24.8	-25.4	>99